Enthalpies of homolysis of NNC1CNC(NO)N1, calculated (gas phase, 298.15 K, some bonds left out, machine-learned potential, ±2 kJ/mol):

bond,radicals formed,enthalpy of homolysis (kJ/mol)
N-N,[NH2] + [NH]C1CNC(NO)N1,278.8
C-N,[NH]N + ONC1N[CH]CN1,273.4
C-N,NNC1CN[CH]N1 + [NH]O,289.3
N-O,[NH]C1NCC(NN)N1 + [OH],278.2
N-H,[NH]NC1CNC(NO)N1 + [H],347.6
N-H,N[N]C1CNC(NO)N1 + [H],330.2
C-H,NN[C]1CNC(NO)N1 + [H],397.3
C-H,NNC1[CH]NC(NO)N1 + [H],387.4
N-H,NNC1C[N]C(NO)N1 + [H],401.8
N-H,NNC1CNC([N]O)N1 + [H],347.3
O-H,NNC1CNC(N[O])N1 + [H],321.4
N-H,NNC1CNC(NO)[N]1 + [H],409.5